**Proton affinities (computed, isolated molecules, 298.15 K, machine-learned potential, ±0.5 kcal/mol)**

CC(=O)CC=CC(C)C:

ion formed	atom	proton affinity (kcal/mol)
CC(=[OH+])CC=CC(C)C	O	205.1

CC(=O)NC1CCC(C)CC1S:

ion formed	atom	proton affinity (kcal/mol)
CC(=[OH+])NC1CCC(C)CC1S	O	219.3

O=CC1C=CC=C1:

ion formed	atom	proton affinity (kcal/mol)
[OH+]=CC1C=CC=C1	O	194.3

CN(C)COCS(C)(=O)=O:

ion formed	atom	proton affinity (kcal/mol)
C[NH+](C)COCS(C)(=O)=O	N	230.9

CSc1ccc2ccc(C(C)C)nc2c1:

ion formed	atom	proton affinity (kcal/mol)
CSc1ccc2ccc(C(C)C)[nH+]c2c1	N	235.2
C[SH+]c1ccc2ccc(C(C)C)nc2c1	S	202.3

CN=CCO:

ion formed	atom	proton affinity (kcal/mol)
C[NH+]=CCO	N	223.3